# Geometry of C=CNC[C@](F)(CC(=O)OC)O[C@H](Nc1nn[nH]n1)c1nnon1, C10H14FN9O4, computed (isolated molecules, Å, at the energy minimum)

Rotational constants (GHz): 0.326, 0.182, 0.156

38
C10H14FN9O4
C 1.159 -3.511 2.399
C 0.145 -2.707 2.057
N 0.248 -1.457 1.466
C 1.526 -1.056 0.945
C 1.426 0.342 0.355
F 2.608 0.555 -0.354
C 1.329 1.459 1.379
C 0.308 1.232 2.469
O 0.589 0.999 3.616
O -0.941 1.361 2.010
C -1.953 1.073 2.980
O 0.357 0.475 -0.530
C 0.474 -0.238 -1.754
N 0.852 0.589 -2.855
C 0.064 1.671 -3.186
N 0.564 2.752 -3.827
N -0.458 3.547 -4.028
N -1.496 2.936 -3.513
N -1.240 1.752 -2.964
C -0.847 -0.905 -2.001
N -1.250 -1.376 -3.233
N -2.371 -1.913 -3.078
O -2.718 -1.810 -1.731
N -1.720 -1.168 -1.080
H 2.193 -3.262 2.211
H 0.949 -4.440 2.904
H -0.876 -2.996 2.267
H -0.536 -1.209 0.879
H 1.916 -1.747 0.184
H 2.260 -1.031 1.752
H 1.100 2.377 0.841
H 2.300 1.546 1.859
H -1.827 0.059 3.354
H -2.896 1.178 2.456
H -1.892 1.770 3.811
H 1.238 -1.010 -1.673
H 1.832 0.823 -2.862
H -2.417 3.338 -3.528